Calculated conformers of COc1cc(/N=C\c2ccccn2)ccc1S(C)(=O)=O (gas phase, atoms numbered as in the SMILES, hydrogens last, ±0.1 kcal/mol)

conformer	shape	ΔE (kcal/mol)
1	C1-O2-C3-C4 -6°; C4-C5-N6-C7 111°; N6-C7-C8-C9 -20°; C15-C16-S17-C18 -119°	0.00
2	C1-O2-C3-C4 -5°; C4-C5-N6-C7 -68°; N6-C7-C8-C9 -29°; C15-C16-S17-C18 -120°	0.60
3	C1-O2-C3-C4 -75°; C4-C5-N6-C7 67°; N6-C7-C8-C9 31°; C15-C16-S17-C18 -118°	0.82
4	C1-O2-C3-C4 -74°; C4-C5-N6-C7 109°; N6-C7-C8-C9 -18°; C15-C16-S17-C18 -118°	1.08